Calculated reaction thermochemistry (gas phase, 298.15 K, from a machine-learned potential, ±3 kJ/mol)

reaction: type | heat of reaction (kJ/mol) | Gibbs energy of reaction (kJ/mol)
CN(C)Cc1cccc(N[N+](=O)[O-])c1 + ClCl ⇌ CN(C)Cc1cccc(N[N+](=O)[O-])c1Cl + Cl: chlorination of the aromatic ring | -117 | -114
CN(C)Cc1cccc(N[N+](=O)[O-])c1 + O[N+](=O)[O-] ⇌ CN(C)Cc1cc(N[N+](=O)[O-])cc([N+](=O)[O-])c1 + O: nitration of the aromatic ring with nitric acid | -122 | -116
CN(C)Cc1cccc(N[N+](=O)[O-])c1 + ClCl ⇌ CN(C)C(Cl)c1cccc(N[N+](=O)[O-])c1 + Cl: chlorination of a saturated carbon | -140 | -137
CN(C)Cc1cccc(N[N+](=O)[O-])c1 + O[N+](=O)[O-] ⇌ CN(C)Cc1ccc([N+](=O)[O-])c(N[N+](=O)[O-])c1 + O: nitration of the aromatic ring with nitric acid | -118 | -111
CN(C)Cc1cccc([N+](=O)[O-])c1 + C ⇌ CN(C)C + Cc1cccc([N+](=O)[O-])c1: exchange of groups with methane | 17 | 8
CN(C)Cc1cccc([N+](=O)[O-])c1 + ClCl ⇌ CN(C)C(Cl)c1cccc([N+](=O)[O-])c1 + Cl: chlorination of a saturated carbon | -140 | -136
CN(C)Cc1cccc([N+](=O)[O-])c1 + ClCl ⇌ CN(CCl)Cc1cccc([N+](=O)[O-])c1 + Cl: chlorination of a saturated carbon | -144 | -140
CN(C)Cc1cccc([N+](=O)[O-])c1 + 3 [H][H] ⇌ CN(C)Cc1cccc(N)c1 + 2 O: reduction of the nitro group with hydrogen | -456 | -443